# Calculated enthalpies of homolysis (isolated molecules, 298.15 K, ±2 kJ/mol)

## C#CC1CCN(C(C)C)CC1

bond: radicals formed; enthalpy of homolysis (kJ/mol)
C-N: C#CC1CC[N]CC1 + isopropyl radical (C[CH]C); 329.6
C-C: C#CC1CCN([CH]C)CC1 + methyl radical ([CH3]); 338.9
C-H: C#C[C]1CCN(C(C)C)CC1 + hydrogen atom ([H]); 365.6
C-H: C#CC1C[CH]N(C(C)C)CC1 + hydrogen atom ([H]); 383.7
C-H: C#CC1CCN([C](C)C)CC1 + hydrogen atom ([H]); 386.2
C-H: C#CC1CCN(C([CH2])C)CC1 + hydrogen atom ([H]); 423.4
C-H: C#CC1[CH]CN(C(C)C)CC1 + hydrogen atom ([H]); 425.5
C-C: [C]#C + CC(C)N1CC[CH]CC1; 521.4
C-H: [C]#CC1CCN(C(C)C)CC1 + hydrogen atom ([H]); 556.8

## C#CC1CCN(C(F)(F)F)CC1

C-H: C#C[C]1CCN(C(F)(F)F)CC1 + hydrogen atom ([H]); 367.0
C-H: C#CC1C[CH]N(C(F)(F)F)CC1 + hydrogen atom ([H]); 398.4
C-N: C#CC1CC[N]CC1 + F[C](F)F; 407.4
C-H: C#CC1[CH]CN(C(F)(F)F)CC1 + hydrogen atom ([H]); 426.7
C-C: [C]#C + FC(F)(F)N1CC[CH]CC1; 520.2
C-F: C#CC1CCN([C](F)F)CC1 + fluorine atom ([F]); 523.6
C-H: [C]#CC1CCN(C(F)(F)F)CC1 + hydrogen atom ([H]); 557.4

## C#CC1CCN(C(N)=O)CC1

C-H: C#C[C]1CCN(C(N)=O)CC1 + hydrogen atom ([H]); 365.0
C-N: C#CC1CC[N]CC1 + N[C]=O; 375.1
C-H: C#CC1C[CH]N(C(N)=O)CC1 + hydrogen atom ([H]); 384.8
C-N: C#CC1CCN([C]=O)CC1 + amino radical ([NH2]); 395.3
C-H: C#CC1[CH]CN(C(N)=O)CC1 + hydrogen atom ([H]); 426.7
N-H: C#CC1CCN(C([NH])=O)CC1 + hydrogen atom ([H]); 445.5
C-C: [C]#C + NC(=O)N1CC[CH]CC1; 519.5
C-H: [C]#CC1CCN(C(N)=O)CC1 + hydrogen atom ([H]); 555.9

## C#CC1CCN(C2CC2)CC1

C-H: C#C[C]1CCN(C2CC2)CC1 + hydrogen atom ([H]); 366.2
C-N: C#CC1CC[N]CC1 + [CH]1CC1; 385.9
C-H: C#CC1C[CH]N(C2CC2)CC1 + hydrogen atom ([H]); 386.9
C-H: C#CC1CCN([C]2CC2)CC1 + hydrogen atom ([H]); 416.7
C-H: C#CC1[CH]CN(C2CC2)CC1 + hydrogen atom ([H]); 424.5
C-H: C#CC1CCN(C2[CH]C2)CC1 + hydrogen atom ([H]); 460.4
C-C: [C]#C + [CH]1CCN(C2CC2)CC1; 521.7
C-H: [C]#CC1CCN(C2CC2)CC1 + hydrogen atom ([H]); 557.1

## C#CC1CCN(C=C)CC1

C-H: C#C[C]1CCN(C=C)CC1 + hydrogen atom ([H]); 366.8
C-H: C#CC1C[CH]N(C=C)CC1 + hydrogen atom ([H]); 384.1
C-N: C#CC1CC[N]CC1 + vinyl radical ([CH]=C); 406.2
C-H: C#CC1[CH]CN(C=C)CC1 + hydrogen atom ([H]); 423.4
C-H: C#CC1CCN([C]=C)CC1 + hydrogen atom ([H]); 448.4
C-H: [CH]=CN1CCC(C#C)CC1 + hydrogen atom ([H]); 469.7
C-C: [C]#C + C=CN1CC[CH]CC1; 521.6
C-H: [C]#CC1CCN(C=C)CC1 + hydrogen atom ([H]); 557.3

## C#CC1CCN(C=O)CC1

C-H: C#C[C]1CCN(C=O)CC1 + hydrogen atom ([H]); 366.1
C-H: C#CC1C[CH]N(C=O)CC1 + hydrogen atom ([H]); 393.3
C-H: C#CC1CCN([C]=O)CC1 + hydrogen atom ([H]); 394.0
C-N: C#CC1CC[N]CC1 + formyl radical ([CH]=O); 397.1
C-H: C#CC1[CH]CN(C=O)CC1 + hydrogen atom ([H]); 426.1
C-C: [C]#C + O=CN1CC[CH]CC1; 519.7
C-H: [C]#CC1CCN(C=O)CC1 + hydrogen atom ([H]); 556.9

## C#CC1CCN(CC)CC1

C-N: C#CC1CC[N]CC1 + ethyl radical ([CH2]C); 337.1
C-C: C#CC1CCN([CH2])CC1 + methyl radical ([CH3]); 340.9
C-H: C#C[C]1CCN(CC)CC1 + hydrogen atom ([H]); 366.2
C-H: C#CC1C[CH]N(CC)CC1 + hydrogen atom ([H]); 384.7
C-H: C#CC1CCN([CH]C)CC1 + hydrogen atom ([H]); 385.8
C-H: C#CC1CCN(C[CH2])CC1 + hydrogen atom ([H]); 422.5
C-H: C#CC1[CH]CN(CC)CC1 + hydrogen atom ([H]); 424.2
C-C: [C]#C + CCN1CC[CH]CC1; 521.7
C-H: [C]#CC1CCN(CC)CC1 + hydrogen atom ([H]); 557.0

## C#CC1CCN(CN)CC1

C-N: C#CC1CC[N]CC1 + [CH2]N; 321.2
C-N: C#CC1CCN([CH2])CC1 + amino radical ([NH2]); 335.9
C-H: C#C[C]1CCN(CN)CC1 + hydrogen atom ([H]); 365.6
C-H: C#CC1CCN([CH]N)CC1 + hydrogen atom ([H]); 384.8
C-H: C#CC1C[CH]N(CN)CC1 + hydrogen atom ([H]); 387.2
N-H: C#CC1CCN(C[NH])CC1 + hydrogen atom ([H]); 421.5
C-H: C#CC1[CH]CN(CN)CC1 + hydrogen atom ([H]); 425.1
C-C: [C]#C + NCN1CC[CH]CC1; 520.4
C-H: [C]#CC1CCN(CN)CC1 + hydrogen atom ([H]); 556.0